## Effects of one substituent, computed (gas phase, 298.15 K, from a machine-learned potential, ±3 kJ/mol)

### Bond dissociation enthalpy

substituent      molecule                              product                                       bond dissociation enthalpy (kJ/mol)
aminomethyl      NCc1cccc2ccc([N+](=O)[O-])cc12        NCc1cccc2c[c]c([N+](=O)[O-])cc12 + [H]        483.3
dimethylamino    CN(C)c1cccc2ccc([N+](=O)[O-])cc12     CN(C)c1cccc2c[c]c([N+](=O)[O-])cc12 + [H]     483.4
acetyl           CC(=O)c1cccc2ccc([N+](=O)[O-])cc12    CC(=O)c1cccc2c[c]c([N+](=O)[O-])cc12 + [H]    483.6
methoxycarbonyl  COC(=O)c1cccc2ccc([N+](=O)[O-])cc12   COC(=O)c1cccc2c[c]c([N+](=O)[O-])cc12 + [H]   483.9
amino            Nc1cccc2ccc([N+](=O)[O-])cc12         Nc1cccc2c[c]c([N+](=O)[O-])cc12 + [H]         483.9
carboxy          O=C(O)c1cccc2ccc([N+](=O)[O-])cc12    O=C(O)c1cccc2c[c]c([N+](=O)[O-])cc12 + [H]    484.1
tert-butyl       CC(C)(C)c1cccc2ccc([N+](=O)[O-])cc12  CC(C)(C)c1cccc2c[c]c([N+](=O)[O-])cc12 + [H]  484.3
mercapto         O=[N+]([O-])c1ccc2cccc(S)c2c1         O=[N+]([O-])c1[c]cc2cccc(S)c2c1 + [H]         484.3

### Hydrogenation of the C#C bond to C=C with [H][H]

substituent      molecule                  product                   reaction enthalpy (kJ/mol)
acetoxy          CC(=O)OC#CCc1ccncc1       CC(=O)OC=CCc1ccncc1       -223.2
acetamido        CC(=O)NC#CCc1ccncc1       CC(=O)NC=CCc1ccncc1       -201.5
amino            NC#CCc1ccncc1             NC=CCc1ccncc1             -193.2
methylthio       CSC#CCc1ccncc1            CSC=CCc1ccncc1            -177.3
H                C#CCc1ccncc1              C=CCc1ccncc1              -174.5
4-methoxyphenyl  COc1ccc(C#CCc2ccncc2)cc1  COc1ccc(C=CCc2ccncc2)cc1  -165.7

### Hydrolysis of the C(=O)-N bond with O

substituent  molecule                             product                                  reaction enthalpy (kJ/mol)
chloro       O=C(NC(Cl)[N+](=O)[O-])c1ccccc1      NC(Cl)[N+](=O)[O-] + O=C(O)c1ccccc1      -0.2
bromo        O=C(NC(Br)[N+](=O)[O-])c1ccccc1      NC(Br)[N+](=O)[O-] + O=C(O)c1ccccc1      0.4
methoxy      COC(NC(=O)c1ccccc1)[N+](=O)[O-]      COC(N)[N+](=O)[O-] + O=C(O)c1ccccc1      2.5
carboxy      O=C(NC(C(=O)O)[N+](=O)[O-])c1ccccc1  NC(C(=O)O)[N+](=O)[O-] + O=C(O)c1ccccc1  7.2
cyclopropyl  O=C(NC(C1CC1)[N+](=O)[O-])c1ccccc1   NC(C1CC1)[N+](=O)[O-] + O=C(O)c1ccccc1   8.0
acetyl       CC(=O)C(NC(=O)c1ccccc1)[N+](=O)[O-]  CC(=O)C(N)[N+](=O)[O-] + O=C(O)c1ccccc1  10.5
aminomethyl  NCC(NC(=O)c1ccccc1)[N+](=O)[O-]      NCC(N)[N+](=O)[O-] + O=C(O)c1ccccc1      11.5
formyl       O=CC(NC(=O)c1ccccc1)[N+](=O)[O-]     NC(C=O)[N+](=O)[O-] + O=C(O)c1ccccc1     15.2